Molecules relaxed and distorted, calculated positions (Å). Atoms in the order of the SMILES, hydrogens last

## COC[SiH2]OCOc1ccccc1

0.331 eV higher:
atom x y z
C1 -2.149 -1.873 -1.447
O2 -2.064 -1.250 -0.183
C3 -2.701 0.021 -0.174
Si4 -2.444 0.771 1.525
O5 -0.849 0.973 1.836
C6 0.049 -0.035 2.088
O7 1.353 0.372 2.006
C8 1.829 0.433 0.722
C9 3.138 0.894 0.598
C10 3.726 0.974 -0.654
C11 3.018 0.593 -1.792
C12 1.714 0.138 -1.657
C13 1.105 0.059 -0.405
H14 -3.192 -2.037 -1.731
H15 -1.638 -2.829 -1.375
H16 -1.667 -1.260 -2.215
H17 -3.771 -0.080 -0.403
H18 -2.267 0.671 -0.946
H19 -3.057 2.107 1.562
H20 -3.055 -0.120 2.534
H21 -0.162 -0.961 1.619
H22 -0.041 -0.256 3.262
H23 3.672 1.181 1.492
H24 4.742 1.332 -0.741
H25 3.478 0.655 -2.767
H26 1.153 -0.157 -2.532
H27 0.088 -0.295 -0.326

Relaxed:
atom x y z
C1 -2.149 -1.873 -1.447
O2 -2.064 -1.250 -0.183
C3 -2.701 0.021 -0.174
Si4 -2.444 0.771 1.525
O5 -0.849 0.973 1.836
C6 0.041 -0.055 2.195
O7 1.353 0.372 2.006
C8 1.829 0.433 0.722
C9 3.138 0.894 0.598
C10 3.726 0.974 -0.654
C11 3.018 0.593 -1.792
C12 1.714 0.138 -1.657
C13 1.105 0.059 -0.405
H14 -3.192 -2.037 -1.731
H15 -1.638 -2.829 -1.375
H16 -1.667 -1.260 -2.215
H17 -3.771 -0.080 -0.403
H18 -2.267 0.671 -0.946
H19 -3.057 2.107 1.562
H20 -3.055 -0.120 2.534
H21 -0.162 -0.961 1.619
H22 -0.041 -0.256 3.262
H23 3.672 1.181 1.492
H24 4.742 1.332 -0.741
H25 3.478 0.655 -2.767
H26 1.153 -0.157 -2.532
H27 0.088 -0.295 -0.326

## O=C(/C=C(\O)c1ccncc1)CC(F)(F)F

1.789 eV higher:
atom x y z
O1 2.309 0.408 -1.806
C2 2.107 -0.003 -0.645
C3 0.710 -0.235 -0.080
C4 -0.347 -0.003 -0.887
O5 -0.195 0.376 -2.217
C6 -1.784 -0.111 -0.421
C7 -2.019 -0.308 0.996
C8 -3.373 -0.305 1.315
N9 -4.426 -0.513 0.483
C10 -4.042 -0.467 -0.835
C11 -2.782 -0.305 -1.345
C12 3.315 -0.194 0.237
C13 3.403 0.866 1.306
F14 2.501 0.707 2.191
F15 3.421 2.126 0.761
F16 4.589 0.635 1.894
H17 0.677 -0.504 0.837
H18 0.709 0.423 -2.315
H19 -1.229 0.010 1.715
H20 -3.641 -0.445 2.364
H21 -4.826 -0.639 -1.522
H22 -2.603 -0.328 -2.358
H23 4.224 -0.178 -0.514
H24 3.264 -1.235 0.686

Relaxed:
atom x y z
O1 2.269 0.341 -1.859
C2 2.084 0.009 -0.683
C3 0.772 -0.180 -0.126
C4 -0.337 0.031 -0.895
O5 -0.257 0.391 -2.165
C6 -1.716 -0.140 -0.402
C7 -2.019 -0.165 0.958
C8 -3.340 -0.342 1.343
N9 -4.353 -0.493 0.485
C10 -4.051 -0.462 -0.815
C11 -2.765 -0.284 -1.307
C12 3.296 -0.229 0.198
C13 3.443 0.795 1.295
F14 2.463 0.707 2.206
F15 3.427 2.041 0.817
F16 4.598 0.627 1.946
H17 0.668 -0.496 0.897
H18 0.712 0.458 -2.372
H19 -1.256 -0.026 1.709
H20 -3.601 -0.358 2.394
H21 -4.882 -0.583 -1.497
H22 -2.578 -0.262 -2.369
H23 4.185 -0.177 -0.426
H24 3.239 -1.207 0.673

## N#Cc1ccc(-c2cc(CN)n[nH]2)cc1

Relaxed:
atom x y z
N1 2.026 -4.818 -3.694
C2 1.713 -3.963 -2.977
C3 1.323 -2.908 -2.088
C4 0.434 -1.922 -2.524
C5 0.062 -0.903 -1.663
C6 0.560 -0.853 -0.357
C7 0.149 0.227 0.533
C8 -0.991 1.007 0.558
C9 -0.816 1.878 1.652
C10 -1.762 2.917 2.157
N11 -2.408 3.594 1.033
N12 0.352 1.671 2.255
N13 0.909 0.655 1.574
C14 1.441 -1.851 0.070
C15 1.827 -2.870 -0.788
H16 0.050 -1.956 -3.533
H17 -0.608 -0.128 -2.005
H18 -1.840 0.951 -0.098
H19 -2.545 2.435 2.744
H20 -1.208 3.575 2.832
H21 -3.096 4.251 1.373
H22 -1.724 4.129 0.515
H23 1.846 0.377 1.800
H24 1.808 -1.852 1.087
H25 2.503 -3.642 -0.454

0.894 eV higher:
atom x y z
N1 2.029 -4.831 -3.688
C2 1.716 -3.948 -2.959
C3 1.270 -2.884 -2.086
C4 0.411 -1.912 -2.522
C5 0.057 -0.920 -1.706
C6 0.525 -0.824 -0.395
C7 0.132 0.216 0.553
C8 -0.992 1.009 0.546
C9 -0.785 1.903 1.679
C10 -1.809 2.930 2.160
N11 -2.364 3.535 1.027
N12 0.338 1.670 2.225
N13 0.905 0.677 1.592
C14 1.439 -1.816 0.052
C15 1.867 -2.880 -0.756
H16 0.036 -1.968 -3.552
H17 -0.609 -0.135 -2.025
H18 -1.872 0.959 -0.076
H19 -2.530 2.441 2.808
H20 -1.205 3.623 2.866
H21 -3.078 4.231 1.359
H22 -1.742 4.132 0.516
H23 1.885 0.346 1.794
H24 1.800 -1.867 1.105
H25 2.506 -3.652 -0.436